Geometry and vibrations (calculated, isolated molecules, Å, at the energy minimum):

C[C@@H](c1nc(C(=O)O)ncc1C(N)=O)[C@@H](C[C@@H](O)B(O)O)B(O)O, C11H17B2N3O8:

41
C[C@@H](c1nc(C(=O)O)ncc1C(N)=O)[C@@H](C[C@@H](O)B(O)O)B(O)O
H -0.8268 -0.9701 -1.8810
N 3.6697 2.2821 -1.1498
O -1.1213 -3.1305 0.6668
H -1.6387 0.5749 4.5693
H 4.1049 1.7181 -0.4445
O 0.0579 2.0974 4.8150
O 1.7256 2.9527 -2.0991
N -0.1274 1.2279 1.3947
H -0.9208 -2.7719 1.5354
O 0.7285 -4.1359 -2.3014
H -2.0819 1.8600 -0.6636
C 2.1493 2.6683 1.3385
C 2.3264 2.4915 -1.1499
C -0.2445 1.5425 3.7985
O -1.2384 0.6444 3.6935
C 1.6431 2.1686 0.1443
H -0.9597 2.7384 -1.7221
N 1.5574 2.4796 2.5169
O -2.4522 -0.3548 1.0694
H 3.0583 3.2578 1.3453
H 0.6824 -1.1696 0.7582
C 0.4421 1.7639 2.4722
H -1.7456 0.1782 1.4676
H -3.8610 -1.5880 -0.3752
H -1.8353 1.3268 -2.3296
O -1.5447 -3.5807 -2.1357
C 0.4570 1.4220 0.2056
H 0.8764 -3.5497 0.2648
H 1.3495 -1.4244 -0.8487
H 4.1615 2.4402 -2.0115
B -0.3076 -3.6024 -1.5915
C 0.4352 -1.5144 -0.2521
H 0.5484 0.8414 -1.8054
O -3.0496 -1.4988 -0.8811
C -0.6724 -0.6320 -0.8505
H -2.1898 -3.0784 -1.6176
C -0.2010 0.8322 -1.0136
H 0.4369 -4.4343 -3.1659
B -2.0906 -0.8379 -0.1431
C -1.3419 1.7546 -1.4574
C 0.0406 -2.9895 -0.1654

Harmonic vibrations (cm^-1): 23, 26, 40, 50, 53, 64, 69, 98, 107, 128, 133, 137, 150, 169, 173, 206, 208, 222, 247, 256, 274, 293, 304, 320, 329, 354, 384, 399, 412, 450, 468, 478, 489, 542, 557, 559, 572, 576, 580, 620, 632, 654, 663, 688, 692, 719, 728, 748, 765, 777, 792, 797, 825, 856, 899, 918, 972, 989, 993, 1026, 1034, 1044, 1059, 1085, 1096, 1101, 1113, 1118, 1133, 1146, 1164, 1185, 1199, 1208, 1247, 1259, 1274, 1290, 1314, 1318, 1346, 1366, 1376, 1386, 1391, 1404, 1418, 1432, 1437, 1460, 1465, 1479, 1496, 1504, 1515, 1596, 1613, 1630, 1763, 1832, 2995, 3015, 3023, 3038, 3043, 3073, 3118, 3133, 3173, 3596, 3631, 3697, 3733, 3776, 3810, 3844, 3850
Zero-point energy: 198.0 kcal/mol
Entropy at 298.15 K (vibrations below 60 cm^-1 counted as 60): 690.6 J/(mol K)
Rotational constants (GHz): 0.296, 0.178, 0.137

C[C@@H](c1nc(C(=O)O)ncc1C(N)=O)[C@H](C[C@@H](O)B(O)O)B(O)O, C11H17B2N3O8:

41
C[C@@H](c1nc(C(=O)O)ncc1C(N)=O)[C@H](C[C@@H](O)B(O)O)B(O)O
H 3.5992 -1.6449 -0.5840
O -0.3296 0.7412 2.2105
C -1.2817 0.4839 -0.4990
O -3.0846 -3.7734 0.1299
H -3.7821 3.6615 -2.3963
N -3.5458 -1.1072 -0.3941
C 3.1016 -1.0021 0.1515
H -0.3331 -2.6184 0.5314
N -1.1893 -0.8138 -0.1946
H -0.5505 2.1675 -2.5289
C 1.1961 0.7785 0.1624
O -0.9413 -3.3766 0.5480
O 3.6778 -2.2595 2.3135
C -2.7621 2.4833 -1.0972
C -0.0310 1.3244 -0.5894
H 1.4519 -3.1980 2.1221
H 3.7543 0.4429 1.2694
O 2.0267 0.3482 2.4960
H -0.2932 2.2773 -0.1307
O -2.2444 3.3865 -0.4701
H 4.4876 -1.7682 2.1492
N -3.6331 2.7082 -2.1180
H 1.2113 -1.1588 -0.8120
C -2.5449 1.0337 -0.7810
H 1.8600 0.2074 3.4294
O 4.1147 -0.0519 0.5271
C -3.6412 0.1854 -0.7001
H 0.3985 0.6832 -2.6330
C 0.2625 1.6055 -2.0700
B 2.7507 -1.9517 1.3669
C -2.1681 -3.0057 0.1820
H 1.1714 2.1995 -2.1620
C 1.9207 -0.3650 -0.5769
H -4.6418 0.5655 -0.8690
H -3.9077 1.9726 -2.7406
H -0.4077 0.6965 3.1645
O 1.5209 -2.5455 1.4205
H 2.2891 0.0285 -1.5252
C -2.3128 -1.5342 -0.1621
H 1.9082 1.6171 0.1563
B 0.9226 0.5764 1.7037

Harmonic vibrations (cm^-1): 22, 39, 56, 58, 65, 73, 90, 98, 105, 117, 129, 141, 160, 179, 184, 195, 210, 235, 266, 278, 287, 296, 300, 318, 326, 372, 393, 404, 432, 437, 462, 470, 493, 505, 517, 544, 551, 571, 579, 606, 622, 622, 642, 668, 672, 708, 720, 749, 758, 764, 770, 794, 800, 855, 900, 914, 950, 975, 982, 992, 1010, 1034, 1037, 1046, 1063, 1092, 1099, 1109, 1126, 1161, 1179, 1185, 1204, 1236, 1241, 1261, 1266, 1280, 1322, 1344, 1356, 1360, 1377, 1394, 1397, 1401, 1405, 1415, 1420, 1437, 1457, 1477, 1496, 1504, 1512, 1592, 1612, 1627, 1760, 1841, 2970, 3008, 3038, 3050, 3086, 3101, 3116, 3122, 3168, 3599, 3651, 3738, 3795, 3828, 3839, 3862, 3868
Zero-point energy: 197.8 kcal/mol
Entropy at 298.15 K (vibrations below 60 cm^-1 counted as 60): 685.9 J/(mol K)
Rotational constants (GHz): 0.336, 0.186, 0.139

N#C[C@@H]1CCC[C@@H](c2ccccc2)N1, C12H14N2:

28
N#C[C@@H]1CCC[C@@H](c2ccccc2)N1
H -1.3384 -1.5095 -0.1378
C 1.0711 -1.8787 2.1283
C -0.7019 1.9473 -3.4757
C 1.4495 -0.4065 2.2262
C -0.3701 0.7194 -0.9852
H 1.1301 -2.3664 3.1008
H 0.7764 -0.7496 -2.0432
N -2.1218 -1.0934 3.2693
N -0.4268 -1.3572 0.2763
H 2.4816 -0.3094 2.5621
C 0.2073 0.1658 -2.1291
C -0.3395 -2.0355 1.5609
H 0.8219 0.0791 2.9781
H -0.8545 0.5661 1.0734
H 1.9504 -0.1305 0.1441
H 0.4921 0.3375 -4.2459
H 1.4600 1.3525 0.9606
C -1.2819 2.5027 -2.3419
H -1.8656 3.4090 -2.4193
C 1.2579 0.2841 0.8806
C 0.0415 0.7757 -3.3663
C -0.1653 0.0842 0.3642
H 1.7468 -2.3946 1.4450
H -1.5769 2.3177 -0.2228
H -0.5579 -3.0912 1.4031
C -1.1173 1.8886 -1.1041
C -1.3379 -1.5278 2.5373
H -0.8308 2.4204 -4.4388

Harmonic vibrations (cm^-1): 33, 64, 91, 116, 150, 244, 263, 281, 297, 350, 410, 415, 458, 519, 533, 592, 620, 627, 685, 713, 770, 793, 805, 847, 863, 877, 896, 930, 937, 966, 991, 1008, 1017, 1026, 1050, 1077, 1083, 1100, 1125, 1153, 1173, 1196, 1202, 1227, 1242, 1294, 1299, 1325, 1346, 1353, 1360, 1376, 1390, 1396, 1407, 1478, 1486, 1488, 1495, 1503, 1533, 1634, 1655, 2273, 2958, 3035, 3039, 3054, 3082, 3090, 3096, 3110, 3172, 3181, 3191, 3199, 3208, 3518
Zero-point energy: 149.9 kcal/mol
Entropy at 298.15 K (vibrations below 60 cm^-1 counted as 60): 450.3 J/(mol K)
Rotational constants (GHz): 1.535, 0.397, 0.369

NC(=O)/C=C/CB(O)O, C4H8BNO3:

17
NC(=O)/C=C/CB(O)O
H -0.3165 -1.5813 -0.4812
C 0.4927 -0.9813 -0.0791
O -2.5935 2.5354 0.7515
H 1.1130 0.5840 1.1119
H -0.3268 1.4775 -1.1824
N 2.0079 -2.4212 -1.2545
O -1.0414 2.0706 -0.9392
O 2.8572 -0.6778 -0.0957
H 1.2296 -3.0293 -1.4191
H -1.8502 -0.2646 1.0012
C 1.8905 -1.3258 -0.4516
C 0.2477 0.0382 0.7490
H 2.9330 -2.7529 -1.4575
H -1.1328 0.8008 2.1930
H -2.8254 3.2381 0.1406
C -1.1047 0.5240 1.1387
B -1.5803 1.7656 0.2743

Harmonic vibrations (cm^-1): 31, 48, 71, 129, 186, 224, 266, 301, 408, 444, 461, 520, 561, 581, 631, 654, 716, 784, 839, 875, 941, 1013, 1029, 1050, 1061, 1090, 1171, 1216, 1277, 1327, 1364, 1401, 1446, 1462, 1629, 1700, 1762, 3035, 3095, 3150, 3157, 3608, 3747, 3839, 3857
Zero-point energy: 83.1 kcal/mol
Entropy at 298.15 K (vibrations below 60 cm^-1 counted as 60): 417.7 J/(mol K)
Rotational constants (GHz): 4.342, 0.632, 0.619

NC(=O)/C=C\CB(O)O, C4H8BNO3:

17
NC(=O)/C=C\CB(O)O
B -1.0298 0.3881 1.7832
H -1.5888 -1.6078 -0.5394
H 1.7504 -0.2241 -3.1284
H -2.4167 1.0850 2.9263
H 2.7781 0.9119 -2.3212
N 1.9256 0.3838 -2.3526
C -0.7058 -1.0243 -0.3045
H -0.4249 -0.6814 -2.3498
C -0.3681 -0.9123 1.1454
C -0.0609 -0.4842 -1.3496
H -0.7241 -1.7992 1.6664
H 0.7118 -0.8296 1.2737
H 0.2073 1.5729 0.9137
O 1.4561 1.0074 -0.2465
O -2.1054 0.2342 2.6085
C 1.1506 0.3546 -1.2414
O -0.5554 1.6252 1.5161

Harmonic vibrations (cm^-1): 49, 85, 135, 168, 193, 237, 322, 347, 409, 452, 502, 559, 591, 654, 688, 712, 796, 829, 858, 871, 906, 1008, 1015, 1043, 1099, 1154, 1181, 1225, 1272, 1336, 1381, 1459, 1461, 1479, 1628, 1674, 1726, 3057, 3119, 3154, 3177, 3581, 3612, 3752, 3848
Zero-point energy: 84.1 kcal/mol
Entropy at 298.15 K (vibrations below 60 cm^-1 counted as 60): 399.7 J/(mol K)
Rotational constants (GHz): 3.570, 0.936, 0.795

CCOC[C@@H]1C[C@@H](NN)CN(C=O)C1, C9H19N3O2:

33
CCOC[C@@H]1C[C@@H](NN)CN(C=O)C1
H -2.9380 -0.4755 -0.2650
H 0.3980 3.0574 1.5864
H -0.1340 -1.0395 -3.2528
C -0.9090 -1.1687 1.0605
C -0.3286 -2.3360 -1.0824
N -3.0460 -1.6291 -1.9249
C -1.4671 -1.8716 -0.1751
O 0.9749 0.5654 -2.6831
C 0.0859 -0.0639 0.7065
H -0.1399 1.0204 2.5527
N 0.5936 -1.2555 -1.3534
H 1.1054 -0.2386 2.5906
H -0.4364 0.7038 0.1312
H -3.2722 -0.9641 -2.6500
C 0.6649 0.5474 1.9733
H -1.7306 -0.7663 1.6611
H 2.6987 3.8725 2.1134
H -0.7412 -2.6999 -2.0211
H -0.4057 -1.9173 1.6805
C 0.4665 -0.5224 -2.4902
H 0.9876 2.4176 0.0422
H 0.2101 -3.1543 -0.5984
C 2.4190 3.6314 1.0898
C 1.1843 -0.6336 -0.1830
H -2.0328 -2.7602 0.1383
H -3.9146 -2.0062 -1.5605
O 1.7036 1.4723 1.7426
H 3.2852 3.2091 0.5843
H 1.8672 0.1417 -0.5156
C 1.2762 2.6465 1.0728
H 2.1337 4.5489 0.5773
H 1.7539 -1.3908 0.3652
N -2.3125 -0.9410 -0.9131

Harmonic vibrations (cm^-1): 36, 49, 59, 71, 92, 136, 142, 188, 248, 261, 274, 290, 301, 307, 324, 337, 407, 430, 444, 513, 541, 592, 646, 731, 810, 829, 837, 869, 876, 900, 918, 930, 975, 982, 1025, 1040, 1051, 1079, 1109, 1133, 1149, 1162, 1164, 1171, 1185, 1194, 1226, 1270, 1293, 1301, 1310, 1320, 1331, 1338, 1355, 1383, 1389, 1401, 1406, 1416, 1418, 1426, 1440, 1468, 1479, 1488, 1492, 1495, 1498, 1509, 1510, 1535, 1674, 1741, 2963, 2972, 2982, 2991, 3013, 3021, 3033, 3040, 3048, 3050, 3057, 3075, 3121, 3130, 3135, 3151, 3456, 3477, 3583
Zero-point energy: 184.4 kcal/mol
Entropy at 298.15 K (vibrations below 60 cm^-1 counted as 60): 511.2 J/(mol K)
Rotational constants (GHz): 1.065, 0.409, 0.357